Calculated bonds broken and formed (gas phase, 298.15 K, bond dissociation enthalpies in kJ/mol, machine-learned potential, ±2 kJ/mol)

O=C(CCCl)C(O)S + OO (hydrogen peroxide) → O=C(CO)C(O)S + OCCl
Broken: C-C in O=C(CCCl)C(O)S 341.9, O-O in OO (hydrogen peroxide) 209.5
Formed: C-O in O=C(CO)C(O)S 367.7, C-O in OCCl 395.7
ΔH = 551.4 - 763.4 = -212.0 kJ/mol